Computed proton affinities (isolated molecules, 298.15 K, ±0.5 kcal/mol)

**NC(F)C(=O)OCc1ccccc1**

ion formed,atom,proton affinity (kcal/mol)
[NH3+]C(F)C(=O)OCc1ccccc1,N,205.7
NC(F)C(=[OH+])OCc1ccccc1,O,201.1

**CC(C)(N)C#N**

ion formed,atom,proton affinity (kcal/mol)
CC(C)([NH3+])C#N,N,204.4
CC(C)(N)C#[NH+],N,192.3

**CCCNC(=O)C(N)OC**

ion formed,atom,proton affinity (kcal/mol)
CCCNC(=[OH+])C(N)OC,O,223.9
CCCNC(=O)C([NH3+])OC,N,221.5